Conformers (computed, isolated molecules, atoms numbered as in the SMILES, hydrogens last, machine-learned potential, ±0.1 kcal/mol):

C=C(C)C(=O)CC(=O)C(C)C:

| conformer | shape | ΔE (kcal/mol) |
| --- | --- | --- |
| 1 | C1-C2-C4-O5 -170°; C2-C4-C6-C7 -84°; C4-C6-C7-O8 105°; C6-C7-C9-C10 154° | 0.00 |
| 2 | C1-C2-C4-O5 179°; C2-C4-C6-C7 73°; C4-C6-C7-O8 -114°; C6-C7-C9-C10 -89° | 0.94 |
| 3 | C1-C2-C4-O5 -180°; C2-C4-C6-C7 178°; C4-C6-C7-O8 -108°; C6-C7-C9-C10 94° | 1.01 |
| 4 | C1-C2-C4-O5 -175°; C2-C4-C6-C7 -86°; C4-C6-C7-O8 35°; C6-C7-C9-C10 80° | 1.80 |

C=C(C)C(=O)CC(=O)C(F)F:

| conformer | shape | ΔE (kcal/mol) |
| --- | --- | --- |
| 1 | C1-C2-C4-O5 -180°; C2-C4-C6-C7 179°; C4-C6-C7-O8 116°; C6-C7-C9-F10 -138° | 0.00 |
| 2 | C1-C2-C4-O5 -176°; C2-C4-C6-C7 73°; C4-C6-C7-O8 18°; C6-C7-C9-F10 69° | 0.67 |
| 3 | C1-C2-C4-O5 173°; C2-C4-C6-C7 -65°; C4-C6-C7-O8 118°; C6-C7-C9-F10 -53° | 1.10 |
| 4 | C1-C2-C4-O5 -166°; C2-C4-C6-C7 -94°; C4-C6-C7-O8 98°; C6-C7-C9-F10 178° | 1.52 |
| 5 | C1-C2-C4-O5 -2°; C2-C4-C6-C7 -179°; C4-C6-C7-O8 -116°; C6-C7-C9-F10 139° | 2.08 |

C=C(C)C(=O)CC(=O)[C@@H]1CO1:

| conformer | shape | ΔE (kcal/mol) |
| --- | --- | --- |
| 1 | C1-C2-C4-O5 -171°; C2-C4-C6-C7 -87°; C4-C6-C7-O8 79°; C6-C7-C9-C10 39° | 0.00 |
| 2 | C1-C2-C4-O5 175°; C2-C4-C6-C7 -171°; C4-C6-C7-O8 -109°; C6-C7-C9-C10 62° | 1.11 |
| 3 | C1-C2-C4-O5 -176°; C2-C4-C6-C7 173°; C4-C6-C7-O8 107°; C6-C7-C9-C10 74° | 1.18 |
| 4 | C1-C2-C4-O5 -175°; C2-C4-C6-C7 74°; C4-C6-C7-O8 12°; C6-C7-C9-C10 54° | 2.10 |
| 5 | C1-C2-C4-O5 -179°; C2-C4-C6-C7 179°; C4-C6-C7-O8 -111°; C6-C7-C9-C10 136° | 3.71 |